Reaction thermochemistry (computed, gas phase, 298.15 K, ±1.8 to 4 kJ/mol):

reaction                                                                                                 type                                                ΔH (kJ/mol)
O=C(O)c1cccc(CC2CCC2)c1 + methane, C → methylcyclobutane, CC1CCC1 + Cc1cccc(C(=O)O)c1                    exchange of groups with methane                     14.6
O=C(O)c1cccc(CC2CCC2)c1 + hydrogen, [H][H] → CCCCCc1cccc(C(=O)O)c1                                       opening of the four-membered ring with hydrogen     -140.5
C#Cc1cnc(C(=O)O)cn1 → C#Cc1cnccn1 + carbon dioxide, O=C=O                                                loss of carbon dioxide                              -22.6
C#Cc1cnc(C(=O)O)cn1 + nitric acid, O[N+](=O)[O-] → C#Cc1cnc(C(=O)O)c([N+](=O)[O-])n1 + water, O          nitration of the aromatic ring with nitric acid     -79.3
CSc1cnnnc1Br + chlorine, ClCl → CSc1c(Cl)nnnc1Br + hydrogen chloride, Cl                                 chlorination of the aromatic ring                   -114.0
CSc1cnnnc1Br + nitric acid, O[N+](=O)[O-] → CSc1c(Br)nnnc1[N+](=O)[O-] + water, O                        nitration of the aromatic ring with nitric acid     -85.6
CC(=O)c1cc2ccc(CO)cc2o1 + chlorine, ClCl → O=C(CCl)c1cc2ccc(CO)cc2o1 + hydrogen chloride, Cl             chlorination of a saturated carbon                  -98.1
CC(=O)c1cc2ccc(CO)cc2o1 + nitric acid, O[N+](=O)[O-] → CC(=O)c1cc2c([N+](=O)[O-])cc(CO)cc2o1 + water, O  nitration of the aromatic ring with nitric acid     -121.8
O=C(O)C(CC1CCC1)B(O)O + methane, C → ethylcyclobutane, CCC1CCC1 + O=C(O)CB(O)O                           exchange of groups with methane                     5.7
O=C(O)C(CC1CCC1)B(O)O → OB(O)CCC1CCC1 + carbon dioxide, O=C=O                                            loss of carbon dioxide                              -11.2
CCOC(=O)NCCc1ccccc1 + nitric acid, O[N+](=O)[O-] → CCOC(=O)NCCc1cccc([N+](=O)[O-])c1 + water, O          nitration of the aromatic ring with nitric acid     -130.0
CCOC(=O)NCCc1ccccc1 + methane, C → ethane, CC + COC(=O)NCCc1ccccc1                                       exchange of groups with methane                     23.7
COc1ccc2cccc(N(C)C)c2c1 + chlorine, ClCl → COc1ccc2cccc(N(C)CCl)c2c1 + hydrogen chloride, Cl             chlorination of a saturated carbon                  -140.5
COc1ccc2cccc(N(C)C)c2c1 + nitric acid, O[N+](=O)[O-] → COc1cc([N+](=O)[O-])c2cccc(N(C)C)c2c1 + water, O  nitration of the aromatic ring with nitric acid     -111.6
Cc1ncccc1-c1ccccc1 + nitric acid, O[N+](=O)[O-] → Cc1ncccc1-c1cccc([N+](=O)[O-])c1 + water, O            nitration of the aromatic ring with nitric acid     -129.0
Cc1ncccc1-c1ccccc1 + chlorine, ClCl → ClCc1ncccc1-c1ccccc1 + hydrogen chloride, Cl                       chlorination of a saturated carbon                  -115.8
C#CC=CC(C=O)SC + hydrogen, [H][H] → C=CC=CC(C=O)SC                                                       hydrogenation of the C#C bond to C=C                -176.2
C#CC=CC(C=O)SC + chlorine, ClCl → C#CC=CC(C=O)SCCl + hydrogen chloride, Cl                               chlorination of a saturated carbon                  -108.2
CC(=O)c1cc(F)no1 + hydrogen, [H][H] → CC(O)c1cc(F)no1                                                    hydrogenation of the C=O bond                       -60.4
CC(=O)c1cc(F)no1 + hydrogen cyanide, C#N → CC(O)(C#N)c1cc(F)no1                                          addition of hydrogen cyanide to the carbonyl group  -29.1
ON=CC1CC(F)CN1 + chlorine, ClCl → ON=CC1(Cl)CC(F)CN1 + hydrogen chloride, Cl                             chlorination of a saturated carbon                  -139.7
ON=CC1CC(F)CN1 + methane, C → C=NO + CC1CC(F)CN1                                                         exchange of groups with methane                     24.1
CC#CS(C)=O + hydrogen, [H][H] → CC=CS(C)=O                                                               hydrogenation of the C#C bond to C=C                -191.0
CC#CS(C)=O + methane, C → methylsulfinylacetylene, C#CS(C)=O + ethane, CC                                exchange of groups with methane                     37.1